Conformers (computed, isolated molecules, atoms numbered as in the SMILES, hydrogens last, from a machine-learned potential, ±0.4 kJ/mol):

OCc1ncccc1-c1ccc(F)cc1:

conformer: shape | ΔE (kJ/mol)
- 1: H16-O1-C2-C3 15°; O1-C2-C3-N4 -14°; C7-C8-C9-C10 54°; hydrogen bond O1-H···N4 1.97 Å | 0.0
- 2: H16-O1-C2-C3 162°; O1-C2-C3-N4 -91°; C7-C8-C9-C10 -48° | 14.0

COc1ccccc1C(=O)N[C@H]1CCN(C(C)C)[C@H](N(C)C)N1:

- 1: C1-O2-C3-C4 -98°; C7-C8-C9-O10 25°; C8-C9-N11-C12 -171°; C9-N11-C12-C13 -71°; C14-N15-C16-C17 88°; N11 on C12 equatorial; C16 on N15 axial; N20 on C19 axial; hydrogen bond N23-H···O10 2.25 Å | 0.0
- 2: C1-O2-C3-C4 1°; C7-C8-C9-O10 -8°; C8-C9-N11-C12 175°; C9-N11-C12-C13 71°; C14-N15-C16-C17 87°; N11 on C12 equatorial; C16 on N15 axial; N20 on C19 axial | 1.0
- 3: C1-O2-C3-C4 2°; C7-C8-C9-O10 -5°; C8-C9-N11-C12 178°; C9-N11-C12-C13 171°; C14-N15-C16-C17 85° | 5.1
- 4: C1-O2-C3-C4 0°; C7-C8-C9-O10 -4°; C8-C9-N11-C12 175°; C9-N11-C12-C13 67°; C14-N15-C16-C17 92° | 8.5
- 5: C1-O2-C3-C4 -2°; C7-C8-C9-O10 7°; C8-C9-N11-C12 -179°; C9-N11-C12-C13 -68°; C14-N15-C16-C17 169°; hydrogen bond N23-H···O10 2.18 Å | 12.5

CC#C/N=C/C=C/C(C)=O:

- 1: N4-C5-C6-C7 -180°; C6-C7-C8-C9 0° | 0.0
- 2: N4-C5-C6-C7 180°; C6-C7-C8-C9 179° | 3.7
- 3: N4-C5-C6-C7 0°; C6-C7-C8-C9 -179° | 11.1
- 4: N4-C5-C6-C7 0°; C6-C7-C8-C9 0° | 12.6

CC#C/N=C/C=C\C(C)=O:

- 1: N4-C5-C6-C7 180°; C6-C7-C8-C9 -179° | 0.0
- 2: N4-C5-C6-C7 -179°; C6-C7-C8-C9 2° | 9.2
- 3: N4-C5-C6-C7 -11°; C6-C7-C8-C9 -72° | 20.4
- 4: N4-C5-C6-C7 -12°; C6-C7-C8-C9 -70° | 20.5

CC#C/N=C\C=C\C(C)=O:

- 1: N4-C5-C6-C7 -180°; C6-C7-C8-C9 0° | 0.0
- 2: N4-C5-C6-C7 180°; C6-C7-C8-C9 -179° | 3.1
- 3: N4-C5-C6-C7 -1°; C6-C7-C8-C9 -179° | 13.1
- 4: N4-C5-C6-C7 -3°; C6-C7-C8-C9 0° | 13.4

CC(C)(C)[C@H](CCO)C(=O)NCF:

- 1: C1-C2-C5-C6 173°; C2-C5-C6-C7 178°; C5-C6-C7-O8 -53°; C6-C7-O8-H28 -175°; C2-C5-C9-O10 50° | 0.0
- 2: C1-C2-C5-C6 53°; C2-C5-C6-C7 171°; C5-C6-C7-O8 -58°; C6-C7-O8-H28 -69°; C2-C5-C9-O10 73° | 4.4
- 3: C1-C2-C5-C6 170°; C2-C5-C6-C7 174°; C5-C6-C7-O8 -57°; C6-C7-O8-H28 -171°; C2-C5-C9-O10 64° | 9.7
- 4: C1-C2-C5-C6 57°; C2-C5-C6-C7 180°; C5-C6-C7-O8 -53°; C6-C7-O8-H28 80°; C2-C5-C9-O10 -123°; hydrogen bond O8-H···O10 2.27 Å | 9.9
- 5: C1-C2-C5-C6 52°; C2-C5-C6-C7 170°; C5-C6-C7-O8 176°; C6-C7-O8-H28 66°; C2-C5-C9-O10 -98° | 17.2